Geometry, computed (gas phase, Å, at the energy minimum)

CS[C@@H]([C@@H]1NC[C@@H]2C[C@H](C(N)=O)N[C@H]21)[C@@H](N)Cc1cn[nH]n1, C13H23N7OS

45
CS[C@@H]([C@@H]1NC[C@@H]2C[C@H](C(N)=O)N[C@H]21)[C@@H](N)Cc1cn[nH]n1
N -2.38 2.39 -1.52
C -0.64 1.08 -0.22
N 1.77 -2.71 2.44
S -1.71 1.07 1.26
H -0.76 -4.09 0.39
C -0.64 -2.58 -1.16
H -0.69 -1.55 0.70
C -0.56 3.60 -0.49
C -2.09 -2.18 -1.37
H -2.69 1.52 -1.94
H -2.51 -2.55 -2.30
H 1.90 4.26 -2.18
C -0.10 -3.80 -0.43
H 0.38 1.21 0.15
H 1.97 -2.94 3.40
H 0.01 -0.19 2.41
H -1.10 3.73 0.46
H 1.79 -1.52 -0.83
H -0.07 -0.10 -1.89
N 3.11 3.96 -0.48
H -2.96 2.56 -0.71
C -0.98 2.28 -1.12
H -2.72 -2.54 -0.55
N -2.04 -0.68 -1.37
H -2.66 -0.36 -0.65
N 1.45 3.47 0.96
H 1.91 -1.79 2.07
C -0.47 0.78 2.54
H -0.11 -2.47 -2.11
H -0.40 2.14 -2.04
N 2.75 3.63 0.74
H 0.05 -4.68 -1.06
N 1.25 -1.77 -0.01
H -0.88 4.40 -1.16
O 1.31 -4.87 1.90
C 0.90 3.70 -0.24
C -0.15 -1.47 -0.26
H 0.27 1.58 2.52
C 1.94 4.01 -1.13
H -1.00 0.80 3.49
H 2.10 -3.67 -0.42
C 1.25 -3.25 0.14
C -0.67 -0.25 -0.98
C 1.45 -3.70 1.58
H 3.42 3.54 1.48

Rotational constants (GHz): 0.374, 0.167, 0.140

CS[C@@H]([C@@H]1NC[C@H]2C[C@@H](C(N)=O)N[C@H]21)[C@H](N)Cc1cn[nH]n1, C13H23N7OS

45
CS[C@@H]([C@@H]1NC[C@H]2C[C@@H](C(N)=O)N[C@H]21)[C@H](N)Cc1cn[nH]n1
H 0.54 0.79 1.81
C 1.22 3.29 1.03
N -1.00 0.74 -0.94
H 2.13 0.42 2.47
H -0.80 -0.66 1.17
N -1.17 -2.58 0.37
H -1.20 -2.98 1.30
C 1.88 -0.24 0.43
C -2.68 2.35 -1.82
C -2.50 -2.22 -0.13
H -0.04 -0.94 -1.72
C 2.02 2.14 1.20
H -3.06 -1.62 0.59
C -2.16 -1.37 -1.36
H -3.08 -3.11 -0.36
N -1.83 3.29 -1.34
H 3.60 -1.06 1.12
H -0.86 3.06 -1.21
H -3.73 -0.35 -2.54
H -3.73 0.07 -0.83
H 1.42 -2.22 -0.21
C -0.42 -1.33 0.38
H 3.83 0.26 0.20
C -2.09 0.96 -1.91
H 0.17 3.42 1.16
H -1.38 0.98 -0.02
N 2.00 4.30 0.64
N 3.28 2.48 0.92
C 1.07 -1.54 0.57
S 1.43 -2.37 2.16
H 4.01 4.29 0.34
C 1.71 -4.05 1.56
N 3.28 -0.59 0.28
H -1.66 0.87 -2.91
H 1.55 0.23 -0.50
C -3.09 -0.18 -1.68
H 2.58 -4.07 0.91
C -0.80 -0.71 -0.97
N 3.20 3.76 0.60
H -2.11 4.25 -1.39
H 1.90 -4.67 2.44
H 0.84 -4.42 1.03
H -2.03 -2.01 -2.22
C 1.60 0.76 1.57
O -3.83 2.59 -2.15

Rotational constants (GHz): 0.258, 0.235, 0.131

CSC(C)(C)[C@@H]1CNc2ncnc(COCO)c21, C12H19N3O2S

37
CSC(C)(C)[C@@H]1CNc2ncnc(COCO)c21
H 2.50 1.77 1.32
C 1.04 -1.01 1.78
H -2.96 -3.76 -2.37
S 0.42 1.62 -1.68
C -0.10 -1.53 -0.22
C 0.23 -0.58 0.71
H 1.72 -4.00 0.88
H -0.55 -4.10 -1.02
N 1.59 -2.21 1.88
N 1.17 -0.03 2.72
C 0.35 3.32 0.48
H 0.81 4.01 -0.22
C -1.97 -3.42 -2.08
H -0.73 3.48 0.47
H 0.71 3.56 1.48
H -1.39 -3.14 -2.97
H -1.56 -0.34 -1.21
H 2.51 0.67 -0.07
H 2.75 2.40 -0.32
H -1.26 3.36 -1.82
O -2.16 -2.26 -1.30
O -1.37 -4.47 -1.40
C 2.21 1.67 0.27
C 0.71 1.88 0.10
C -1.24 2.28 -1.93
H -1.18 1.07 0.75
H 0.52 1.98 2.75
C 0.16 1.00 2.47
C -1.11 -1.32 -1.32
H -0.59 -1.34 -2.29
H 1.41 -0.30 3.66
H -1.52 2.01 -2.94
H -1.96 1.83 -1.25
N 0.46 -2.76 -0.15
C -0.13 0.87 0.95
C 1.28 -3.02 0.86
H -0.75 0.79 3.04

Rotational constants (GHz): 0.537, 0.316, 0.227